## Molecules in contact (calculated, isolated molecules, best geometry found, against the relaxed molecules far apart, ±0.4 kJ/mol)

pair                                 binding energy (kJ/mol)  closest contact
CSCN(C)C with CNC                    13                       N···H 2.16 Å
S with ClC(Cl)Cl                     13                       S···H 2.81 Å
CNC(=O)NF with S                     16                       O···H 2.16 Å
CBC#CC with Cl                       20                       C···H 2.28 Å
OO with CP                           22                       H···P 2.43 Å
CS/C=N/O with CCO                    36                       H···H 1.94 Å
C=C=CC#CC with O=c1cc[nH]c(=O)[nH]1  36                       C···H 2.26 Å
CS/C=C/C=O with O=c1cccc[nH]1        39                       H···O 2.30 Å

8
S and ClC(Cl)Cl, binding energy 13 kJ/mol
S 2.203 -0.931 -0.351
H 2.439 0.384 -0.410
H 1.415 -0.888 -1.431
Cl -0.622 1.862 0.041
C -1.124 0.232 0.483
Cl -1.711 -0.641 -0.930
Cl -2.346 0.273 1.745
H -0.253 -0.291 0.854

14
CNC(=O)NF and S, binding energy 16 kJ/mol
C 0.657 -1.419 0.207
N 0.081 -0.468 1.138
C -0.658 0.558 0.705
O -0.889 0.850 -0.453
N -1.293 1.333 1.712
F -0.616 1.212 2.949
H -0.079 -2.155 -0.114
H 1.029 -0.896 -0.668
H 1.482 -1.928 0.696
H 0.167 -0.603 2.128
H -1.207 2.315 1.472
S 1.019 0.601 -3.335
H 0.109 0.751 -2.362
H 0.199 -0.152 -4.074